Enthalpies of isomers, calculated (isolated molecules, 298.15 K, from a machine-learned potential, ±1.2 kJ/mol):

C12H12F3NO

isomer: ΔH relative to the lowest isomer listed (kJ/mol)
- C=CO[C@@H](/C=C\N)c1ccc(C(F)(F)F)cc1: 0.0
- C=CO[C@@H](/C=C/N)c1ccc(C(F)(F)F)cc1: 1.4

C4H8N4S

- CC(C)Nc1nnsn1: 0.0
- CCc1nsc(NN)n1: 6.2
- CNCc1nnc(S)[nH]1: 20.6
- CCN(C)c1nnsn1: 34.7
- CN(C)Cc1nnsn1: 75.6
- CN(C)NC(=S)NC#N: 97.9

C10H17N5OS

- CN[C@@]1(N)Cc2c[nH]nc2[C@@](S)(NC(C)=O)C1: 0.0
- CN[C@@]1(N)Cc2c[nH]nc2[C@](S)(NC(C)=O)C1: 0.1

C8H13F3N4O2S

- NN[C@@]1(OC(F)(F)F)NCC[C@@H](/C=C/C=N\O)S1: 0.0
- NN[C@@]1(OC(F)(F)F)NCC[C@@H](/C=C\C=N/O)S1: 5.2
- NN[C@@]1(OC(F)(F)F)NCC[C@@H](/C=C\C=N\O)S1: 6.7
- NN[C@@]1(OC(F)(F)F)NCC[C@@H](/C=C/C=N/O)S1: 7.7

C13H23N3O3

- CC(=O)N[C@@H](C)[C@@H]1CCC[C@@H](N(/C=N/O)C(C)=O)C1: 0.0
- CC(=O)N[C@@H](C)[C@@H]1CCC[C@H](N(/C=N/O)C(C)=O)C1: 0.7
- CC(=O)N[C@@H](C)[C@@H]1CCC[C@H](N(/C=N\O)C(C)=O)C1: 1.9
- CC(=O)N[C@@H](C)[C@@H]1CCC[C@@H](N(/C=N\O)C(C)=O)C1: 2.8

C8H10FNO2

- C=C/C=C(\NC(C)=O)C(=O)CF: 0.0
- C=C/C=C(/NC(C)=O)C(=O)CF: 9.6